Bond dissociation enthalpy by substituent (calculated, isolated molecules, 298.15 K, ±2 kJ/mol)

substituent: molecule; product; bond dissociation enthalpy (kJ/mol)
H: CC(=O)C(=O)CS; C[C]=O + O=[C]CS; 309
isopropyl: CC(C)CC(=O)C(=O)CS; CC(C)C[C]=O + O=[C]CS; 309
ethyl: CCCC(=O)C(=O)CS; CCC[C]=O + O=[C]CS; 309
dimethylphosphino: CP(C)CC(=O)C(=O)CS; CP(C)C[C]=O + O=[C]CS; 311
4-fluorophenyl: O=C(CS)C(=O)Cc1ccc(F)cc1; O=[C]CS + O=[C]Cc1ccc(F)cc1; 314
2-oxopropyl: CC(=O)CCC(=O)C(=O)CS; CC(=O)CC[C]=O + O=[C]CS; 315

amino: NCC(=O)Cl; N[CH]C(=O)Cl + [H]; 327
hydroxy: O=C(Cl)CO; O=C(Cl)[CH]O + [H]; 344
dimethylphosphino: CP(C)CC(=O)Cl; CP(C)[CH]C(=O)Cl + [H]; 373
carbamoyl: NC(=O)CC(=O)Cl; NC(=O)[CH]C(=O)Cl + [H]; 387
methylsulfinyl: CS(=O)CC(=O)Cl; CS(=O)[CH]C(=O)Cl + [H]; 390
methoxycarbonyl: COC(=O)CC(=O)Cl; COC(=O)[CH]C(=O)Cl + [H]; 401
difluoromethyl: O=C(Cl)CC(F)F; O=C(Cl)[CH]C(F)F + [H]; 409
H: CC(=O)Cl; [CH2]C(=O)Cl + [H]; 410

methylthio: CSCC(C)C=O; CSC[C](C)C=O + [H]; 352
mercapto: CC(C=O)CS; C[C](C=O)CS + [H]; 359
aminomethyl: CC(C=O)CCN; C[C](C=O)CCN + [H]; 361
vinyl: C=CCC(C)C=O; C=CC[C](C)C=O + [H]; 361
formyl: CC(C=O)CC=O; C[C](C=O)CC=O + [H]; 366
cyano: CC(C=O)CC#N; C[C](C=O)CC#N + [H]; 369
acetoxy: CC(=O)OCC(C)C=O; C[C](C=O)COC(C)=O + [H]; 370
methoxycarbonyl: COC(=O)CC(C)C=O; COC(=O)C[C](C)C=O + [H]; 370